Computed electron affinities of radicals (isolated molecules, 298.15 K, ±0.03 eV)

{"radical": "COC(=O)[CH]NC(=O)C(N)S(C)(=O)=O", "anion": "COC(=O)[CH-]NC(=O)C(N)S(C)(=O)=O", "electron_affinity_ev": 2.013}
{"radical": "COC(=O)C[N]C(=O)C(N)S(C)(=O)=O", "anion": "COC(=O)C[N-]C(=O)C(N)S(C)(=O)=O", "electron_affinity_ev": 3.734}
{"radical": "COC(=O)CNC(=O)[C](N)S(C)(=O)=O", "anion": "COC(=O)CNC(=O)[C-](N)S(C)(=O)=O", "electron_affinity_ev": 2.390}
{"radical": "[CH2]S(=O)(=O)C(N)C(=O)NCC(=O)OC", "anion": "[CH2-]S(=O)(=O)C(N)C(=O)NCC(=O)OC", "electron_affinity_ev": 2.385}
{"radical": "O=C(OC[S])OCc1ccc(F)cc1", "anion": "O=C(OC[S-])OCc1ccc(F)cc1", "electron_affinity_ev": 2.697}
{"radical": "[C]#CCN(C)C(C)(C)OC(=O)c1sc(OC)nc1F", "anion": "[C-]#CCN(C)C(C)(C)OC(=O)c1sc(OC)nc1F", "electron_affinity_ev": 3.224}
{"radical": "CCC1C[CH]C(=O)C(S(C)(=O)=O)C1", "anion": "CCC1C[CH-]C(=O)C(S(C)(=O)=O)C1", "electron_affinity_ev": 2.290}
{"radical": "CCC1CCC(=O)[C](S(C)(=O)=O)C1", "anion": "CCC1CCC(=O)[C-](S(C)(=O)=O)C1", "electron_affinity_ev": 2.878}
{"radical": "[CH2]S(=O)(=O)C1CC(CC)CCC1=O", "anion": "[CH2-]S(=O)(=O)C1CC(CC)CCC1=O", "electron_affinity_ev": 2.526}
{"radical": "CN(C)C1CCC[C]1C(N)=O", "anion": "CN(C)C1CCC[C-]1C(N)=O", "electron_affinity_ev": 1.361}
{"radical": "CN(C)C1CCCC1C([NH])=O", "anion": "CN(C)C1CCCC1C([NH-])=O", "electron_affinity_ev": 2.927}
{"radical": "[CH2]S(=O)(=O)c1cc(C#N)oc1-c1ccccc1", "anion": "[CH2-]S(=O)(=O)c1cc(C#N)oc1-c1ccccc1", "electron_affinity_ev": 2.922}